Bonds broken and formed (calculated, gas phase, 298.15 K, bond dissociation enthalpies in kJ/mol, machine-learned potential, ±2 kJ/mol)

CCNCCO + methane (C) -> methanol (CO) + CCNCC: ΔH 31.7 kJ/mol
  broken: O-C in CCNCCO 402.9, C-H in methane (C) 438.0
  formed: O-C in methanol (CO) 384.1, C-H in CCNCC 425.1

CCNCCc1ccccc1 + hydrogen sulfide (S) -> thiophenol (Sc1ccccc1) + CCNCC: ΔH 19.5 kJ/mol
  broken: C-C in CCNCCc1ccccc1 430.5, S-H in hydrogen sulfide (S) 380.5
  formed: C-S in thiophenol (Sc1ccccc1) 366.4, C-H in CCNCC 425.1